# Deprotonation enthalpies, calculated (gas phase, 298.15 K, ±2 kJ/mol)

## CC(C)C(C)CCS(C)(=O)=O

| ion formed | atom | deprotonation enthalpy (kJ/mol) |
| --- | --- | --- |
| [CH2-]S(=O)(=O)CCC(C)C(C)C | C | 1530.4 |
| CC(C)C(C)C[CH-]S(C)(=O)=O | C | 1532.5 |

## CC(C)C(C)CC[N+](=O)[O-]

| ion formed | atom | deprotonation enthalpy (kJ/mol) |
| --- | --- | --- |
| CC(C)C(C)C[CH-][N+](=O)[O-] | C | 1482.0 |

## CC(C)CCC(C)CN

| ion formed | atom | deprotonation enthalpy (kJ/mol) |
| --- | --- | --- |
| CC(C)CCC(C)C[NH-] | N | 1647.3 |

## CC(C)CCC(C)N

| ion formed | atom | deprotonation enthalpy (kJ/mol) |
| --- | --- | --- |
| CC(C)CCC(C)[NH-] | N | 1639.9 |